**Calculated enthalpies of isomers (gas phase, 298.15 K)**

**C14H17N3O3 (±4 kJ/mol)**

isomer	ΔH relative to the lowest isomer listed (kJ/mol)
O=C(O)c1nncnc1CC(=O)[C@@]12CCC[C@@H]1CCC2	0.0
COc1cccc2cc(CN[C@H]3CCOCO3)nnc12	162.4

**C9H14O (±0.8 kJ/mol)**

isomer	ΔH relative to the lowest isomer listed (kJ/mol)
C=CC/C=C/OCC(=C)C	0.0
C=CC/C=C\OCC(=C)C	0.5

**C9H16N4O9S2 (±1.4 kJ/mol)**

isomer	ΔH relative to the lowest isomer listed (kJ/mol)
NS(=O)(=O)[C@]1(S(=O)(=O)NC2CCCC2)[C@H](C=O)O[C@]1(NO)[N+](=O)[O-]	0.0
NS(=O)(=O)[C@]1(S(=O)(=O)NC2CCCC2)[C@@H](C=O)O[C@@]1(NO)[N+](=O)[O-]	7.5
NS(=O)(=O)[C@]1(S(=O)(=O)NC2CCCC2)[C@H](C=O)O[C@@]1(NO)[N+](=O)[O-]	9.9
NS(=O)(=O)[C@]1(S(=O)(=O)NC2CCCC2)[C@@H](C=O)O[C@]1(NO)[N+](=O)[O-]	12.2

**C8H8N2O2 (±2 kJ/mol)**

isomer	ΔH relative to the lowest isomer listed (kJ/mol)
N#C[C@H](CC(N)=O)c1ccco1	0.0
C=NOC(=O)Cc1ccncc1	139.9
O=CC[C@H](N=O)c1ccncc1	233.0
CC#CCC(=O)O/N=C/CC#N	304.1